## Enthalpies of isomers of C8H11F2N3O, computed (gas phase, 298.15 K, from a machine-learned potential, ±0.2 kcal/mol)

isomer: relative enthalpy (kcal/mol)
ON[C@H]1C[C@@H](C(F)F)Cc2[nH]cnc21: 1.0
ON[C@H]1C[C@H](C(F)F)Cc2[nH]cnc21: 0.0